Relaxed molecules, computed positions (Å). Atoms in no particular order

atom x y z
H1 -3.021 0.957 -1.048
H2 0.700 1.308 -0.913
C3 -1.053 0.036 -1.130
O4 4.302 -0.609 1.345
C5 0.216 -0.501 1.029
H6 -0.956 1.230 2.775
N7 3.203 -0.652 0.815
C8 -2.494 0.187 -1.614
H9 0.509 2.231 2.788
H10 -3.043 -0.750 -1.507
H11 -0.262 1.621 -2.355
H12 -1.768 0.303 0.895
H13 -0.385 -0.754 -3.015
H14 -2.512 0.470 -2.666
H15 -1.579 -1.377 0.408
H16 -0.846 2.178 -0.794
H17 2.650 -2.551 1.427
O18 0.716 0.522 1.759
C19 2.196 -1.568 1.497
C20 -0.122 1.596 2.177
H21 2.198 -1.229 2.532
C22 -1.121 -0.390 0.359
O23 2.877 -0.052 -0.191
C24 -0.319 1.365 -1.298
C25 -0.352 -1.034 -1.962
H26 0.688 -1.148 -1.666
N27 0.915 -1.557 0.871
H28 -0.492 2.164 1.327
H29 -0.843 -2.001 -1.847

Bonds of each atom but hydrogen, with their lengths:
C3: C8 1.528, C22 1.550, C24 1.527, C25 1.526
O4: N7 1.221
C5: O18 1.353, C22 1.500, N27 1.276
N7: O4 1.221, C19 1.523, O23 1.216
C8: H1 1.091, C3 1.528, H10 1.091, H14 1.090
O18: C5 1.353, C20 1.425
C19: N7 1.523, H17 1.085, H21 1.089, N27 1.426
C20: H6 1.090, H9 1.084, O18 1.425, H28 1.087
C22: C3 1.550, C5 1.500, H12 1.089, H15 1.089
O23: N7 1.216
C24: H2 1.091, C3 1.527, H11 1.089, H16 1.092
C25: C3 1.526, H13 1.090, H26 1.087, H29 1.091
N27: C5 1.276, C19 1.426

Double bonds: C5=N27, N7=O23

SMILES: CO/C(CC(C)(C)C)=N\C[N+](=O)[O-]

Atoms in the order of the SMILES: C20, O18, C5, C22, C3, C24, C25, C8, N27, C19, N7, O23, O4

atom x y z
H1 0.844 0.638 3.410
N2 0.285 -0.615 -0.773
C3 -0.507 1.636 -1.420
C4 -1.955 1.435 -1.606
C5 -0.923 -1.351 -1.074
H6 2.074 -1.992 3.724
C7 1.209 -1.243 0.144
H8 1.364 -2.281 -0.164
H9 2.137 -3.116 2.369
H10 -2.294 3.334 -2.657
C11 0.988 0.490 2.340
H12 -2.460 0.797 -0.894
C13 0.402 0.731 -0.997
O14 -2.445 1.239 -2.958
C15 2.117 -2.060 2.638
H16 -1.666 -1.304 -0.274
H17 3.040 -1.588 2.294
H18 -0.114 2.614 -1.663
H19 2.009 0.772 2.076
P20 0.629 -1.261 1.916
H21 -3.821 2.551 -2.004
C22 -2.776 2.444 -2.270
H23 -0.657 -2.398 -1.221
H24 -1.360 -0.971 -1.994
H25 1.416 1.085 -0.840
H26 0.293 1.142 1.813
H27 2.172 -0.729 0.084

Bonds of each atom but hydrogen, with their lengths:
N2: C5 1.446, C7 1.445, C13 1.370
C3: C4 1.474, C13 1.351, H18 1.082
C4: C3 1.474, H12 1.081, O14 1.451, C22 1.460
C5: N2 1.446, H16 1.093, H23 1.090, H24 1.087
C7: N2 1.445, H8 1.094, P20 1.865, H27 1.093
C11: H1 1.090, H19 1.092, P20 1.837, H26 1.089
C13: N2 1.370, C3 1.351, H25 1.085
O14: C4 1.451, C22 1.427
C15: H6 1.089, H9 1.090, H17 1.092, P20 1.837
P20: C7 1.865, C11 1.837, C15 1.837
C22: C4 1.460, H10 1.084, O14 1.427, H21 1.084

Double bond: C3=C13

SMILES: CN(/C=C\[C@H]1CO1)CP(C)C

Atoms in the order of the SMILES: C5, N2, C13, C3, C4, C22, O14, C7, P20, C15, C11